Computed isomers (gas phase, 298.15 K)

**C10H12N2O2 (±3 kJ/mol)**

isomer,ΔH relative to the lowest isomer listed (kJ/mol)
Cc1cccc(C(=O)NCC(N)=O)c1,0
CNC(=O)c1cccc(NC(C)=O)c1,24
CC(=O)CNC(=O)c1cccc(N)c1,54

**C6H10O4 (±0.8 kJ/mol)**

isomer,ΔH relative to the lowest isomer listed (kJ/mol)
O=C1O[C@@H](CO)C[C@H]1CO,0
O=C1O[C@@H](CO)C[C@@H]1CO,4